Effects of one substituent (computed, isolated molecules, 298.15 K, ±0.02 eV):

Bond dissociation enthalpy:

{"substituent": "hydroxymethyl", "molecule": "CC(CCO)CC(F)(F)F", "product": "C[CH]CCO + [CH2]C(F)(F)F", "bond_dissociation_enthalpy_ev": 3.907}
{"substituent": "cyano", "molecule": "CC(CC#N)CC(F)(F)F", "product": "C[CH]CC#N + [CH2]C(F)(F)F", "bond_dissociation_enthalpy_ev": 3.985}
{"substituent": "acetoxy", "molecule": "CC(=O)OCC(C)CC(F)(F)F", "product": "C[CH]COC(C)=O + [CH2]C(F)(F)F", "bond_dissociation_enthalpy_ev": 3.964}
{"substituent": "vinyl", "molecule": "C=CCC(C)CC(F)(F)F", "product": "C=CC[CH]C + [CH2]C(F)(F)F", "bond_dissociation_enthalpy_ev": 3.963}
{"substituent": "nitro", "molecule": "CC(C[N+](=O)[O-])CC(F)(F)F", "product": "C[CH]C[N+](=O)[O-] + [CH2]C(F)(F)F", "bond_dissociation_enthalpy_ev": 3.890}
{"substituent": "methoxycarbonyl", "molecule": "COC(=O)CC(C)CC(F)(F)F", "product": "C[CH]CC(=O)OC + [CH2]C(F)(F)F", "bond_dissociation_enthalpy_ev": 3.952}
{"substituent": "bromo", "molecule": "CC(CBr)CC(F)(F)F", "product": "C[CH]CBr + [CH2]C(F)(F)F", "bond_dissociation_enthalpy_ev": 3.793}
{"substituent": "carboxy", "molecule": "CC(CC(=O)O)CC(F)(F)F", "product": "C[CH]CC(=O)O + [CH2]C(F)(F)F", "bond_dissociation_enthalpy_ev": 3.938}
{"substituent": "methylsulfonyl", "molecule": "CC(CC(F)(F)F)CS(C)(=O)=O", "product": "C[CH]CS(C)(=O)=O + [CH2]C(F)(F)F", "bond_dissociation_enthalpy_ev": 3.809}
{"substituent": "acetyl", "molecule": "CC(=O)CC(C)CC(F)(F)F", "product": "C[CH]CC(C)=O + [CH2]C(F)(F)F", "bond_dissociation_enthalpy_ev": 3.948}
{"substituent": "mercapto", "molecule": "CC(CS)CC(F)(F)F", "product": "C[CH]CS + [CH2]C(F)(F)F", "bond_dissociation_enthalpy_ev": 3.901}
{"substituent": "methyl", "molecule": "CCC(C)CC(F)(F)F", "product": "C[CH]CC + [CH2]C(F)(F)F", "bond_dissociation_enthalpy_ev": 3.912}

{"substituent": "methoxy", "molecule": "COC1CCC=C1N(C)C", "product": "COC1C[CH]C=C1N(C)C + [H]", "bond_dissociation_enthalpy_ev": 3.612}
{"substituent": "phenyl", "molecule": "CN(C)C1=CCCC1c1ccccc1", "product": "CN(C)C1=C[CH]CC1c1ccccc1 + [H]", "bond_dissociation_enthalpy_ev": 3.629}
{"substituent": "ethyl", "molecule": "CCC1CCC=C1N(C)C", "product": "CCC1C[CH]C=C1N(C)C + [H]", "bond_dissociation_enthalpy_ev": 3.627}
{"substituent": "chloromethyl", "molecule": "CN(C)C1=CCCC1CCl", "product": "CN(C)C1=C[CH]CC1CCl + [H]", "bond_dissociation_enthalpy_ev": 3.630}
{"substituent": "4-methoxyphenyl", "molecule": "COc1ccc(C2CCC=C2N(C)C)cc1", "product": "COc1ccc(C2C[CH]C=C2N(C)C)cc1 + [H]", "bond_dissociation_enthalpy_ev": 3.637}
{"substituent": "H", "molecule": "CN(C)C1=CCCC1", "product": "CN(C)C1=C[CH]CC1 + [H]", "bond_dissociation_enthalpy_ev": 3.629}
{"substituent": "fluoro", "molecule": "CN(C)C1=CCCC1F", "product": "CN(C)C1=C[CH]CC1F + [H]", "bond_dissociation_enthalpy_ev": 3.626}

Deprotonation enthalpy:

{"substituent": "dimethylphosphino", "molecule": "COC(=O)C(=O)CCC(=O)P(C)C", "product": "COC(=O)C(=O)C[CH-]C(=O)P(C)C", "deprotonation_enthalpy_ev": 14.968}
{"substituent": "2-hydroxyethyl", "molecule": "COC(=O)C(=O)CCC(=O)CCO", "product": "COC(=O)C(=O)C[CH-]C(=O)CCO", "deprotonation_enthalpy_ev": 14.932}
{"substituent": "H", "molecule": "COC(=O)C(=O)CCC=O", "product": "COC(=O)C(=O)C[CH-]C=O", "deprotonation_enthalpy_ev": 15.213}
{"substituent": "2-furyl", "molecule": "COC(=O)C(=O)CCC(=O)c1ccco1", "product": "COC(=O)C(=O)C[CH-]C(=O)c1ccco1", "deprotonation_enthalpy_ev": 15.151}
{"substituent": "phenoxy", "molecule": "COC(=O)C(=O)CCC(=O)Oc1ccccc1", "product": "COC(=O)C(=O)C[CH-]C(=O)Oc1ccccc1", "deprotonation_enthalpy_ev": 15.316}
{"substituent": "silyl", "molecule": "COC(=O)C(=O)CCC(=O)[SiH3]", "product": "COC(=O)C(=O)C[CH-]C(=O)[SiH3]", "deprotonation_enthalpy_ev": 14.851}
{"substituent": "4-aminophenyl", "molecule": "COC(=O)C(=O)CCC(=O)c1ccc(N)cc1", "product": "COC(=O)C(=O)C[CH-]C(=O)c1ccc(N)cc1", "deprotonation_enthalpy_ev": 15.267}